**Bonds broken and formed (calculated, gas phase, 298.15 K, bond dissociation enthalpies in kJ/mol, ±2 kJ/mol)**

COC(=O)CCCCCS(C)(=O)=O + water (O) → COC(=O)CCO + CCCS(C)(=O)=O
Broken: C-C in COC(=O)CCCCCS(C)(=O)=O 384, O-H in water (O) 496
Formed: C-O in COC(=O)CCO 404, C-H in CCCS(C)(=O)=O 426
ΔH = 880 - 830 = 50 kJ/mol